Relaxed molecules: calculated positions (Å); atoms in the order of the SMILES, hydrogens last

# CC(=O)O[C@H]1[C@@H]2[C@@H](OC(C)=O)[C@H]12

Double bonds: C2=O3, C9=O11

atom,x (Å),y (Å),z (Å)
C1,0.139,3.376,3.050
C2,0.751,2.142,2.460
O3,1.905,1.821,2.537
O4,-0.186,1.405,1.816
C5,0.296,0.200,1.260
C6,-0.621,-0.376,0.256
C7,0.389,-1.133,-0.524
O8,0.097,-1.296,-1.897
C9,-0.510,-2.465,-2.215
C10,-0.737,-2.554,-3.693
O11,-0.808,-3.296,-1.401
C12,0.684,0.269,-0.171
H13,-0.378,3.939,2.276
H14,-0.596,3.093,3.800
H15,0.916,3.980,3.503
H16,0.844,-0.403,1.976
H17,-1.645,-0.143,0.029
H18,0.926,-1.976,-0.106
H19,0.216,-2.499,-4.213
H20,-1.236,-3.489,-3.924
H21,-1.343,-1.712,-4.021
H22,0.895,1.117,-0.794

# CC(=O)CCCNC(C)=O

Double bonds: C2=O3, C8=O10

atom,x (Å),y (Å),z (Å)
C1,-0.793,-2.244,1.674
C2,-0.797,-1.975,0.197
O3,-0.320,-2.750,-0.605
C4,-1.444,-0.678,-0.250
C5,-0.987,-0.236,-1.630
C6,0.482,0.164,-1.661
N7,0.776,1.330,-0.843
C8,1.234,1.235,0.429
C9,1.609,2.542,1.084
O10,1.355,0.164,1.005
H11,-1.761,-2.001,2.114
H12,-0.540,-3.283,1.867
H13,-0.046,-1.590,2.124
H14,-1.252,0.090,0.501
H15,-2.525,-0.853,-0.243
H16,-1.130,-1.057,-2.333
H17,-1.599,0.602,-1.969
H18,0.786,0.390,-2.683
H19,1.099,-0.654,-1.297
H20,0.694,2.243,-1.251
H21,2.689,2.660,1.023
H22,1.334,2.500,2.135
H23,1.135,3.401,0.614

# COC(=O)CC#COc1ccccc1

Double bond: C3=O4
Triple bond: C6#C7
Aromatic bonds: C9:C10, C9:C14, C10:C11, C11:C12, C12:C13, C13:C14

atom,x (Å),y (Å),z (Å)
C1,1.617,1.899,4.023
O2,0.368,1.209,3.897
C3,0.108,0.756,2.662
O4,0.847,0.898,1.725
C5,-1.236,0.056,2.643
C6,-1.550,-0.478,1.326
C7,-1.734,-0.895,0.215
O8,-1.942,-1.347,-0.992
C9,-0.963,-1.048,-1.943
C10,-1.219,-1.524,-3.221
C11,-0.296,-1.269,-4.225
C12,0.862,-0.547,-3.948
C13,1.092,-0.082,-2.661
C14,0.179,-0.328,-1.637
H15,1.625,2.782,3.391
H16,2.438,1.248,3.736
H17,1.692,2.174,5.069
H18,-1.985,0.776,2.973
H19,-1.212,-0.728,3.399
H20,-2.126,-2.080,-3.408
H21,-0.484,-1.634,-5.225
H22,1.578,-0.349,-4.733
H23,1.989,0.478,-2.438
H24,0.353,0.031,-0.632

# C=C[C@@H](C)OC/C=C/OC(F)(F)F

Double bonds: C1=C2, C7=C8

atom,x (Å),y (Å),z (Å)
C1,0.999,2.128,-0.237
C2,1.114,1.309,-1.281
C3,0.045,0.347,-1.709
C4,-0.445,0.643,-3.111
O5,0.540,-0.990,-1.744
C6,0.936,-1.497,-0.479
C7,-0.216,-1.665,0.459
C8,-0.267,-1.010,1.610
O9,-1.338,-1.195,2.469
C10,-1.333,-0.432,3.576
F11,-1.331,0.872,3.289
F12,-0.264,-0.659,4.343
F13,-2.416,-0.710,4.271
H14,0.107,2.126,0.376
H15,1.780,2.827,0.023
H16,2.014,1.313,-1.887
H17,-0.789,0.413,-1.002
H18,-1.202,-0.082,-3.400
H19,-0.870,1.644,-3.160
H20,0.383,0.578,-3.816
H21,1.695,-0.854,-0.022
H22,1.393,-2.461,-0.695
H23,-1.024,-2.327,0.179
H24,0.494,-0.318,1.945

# CS(=O)(=O)/C=C\C(=O)CS(C)(=O)=O

Double bonds: S2=O3, S2=O4, C5=C6, C7=O8, S10=O12, S10=O13

atom,x (Å),y (Å),z (Å)
C1,1.106,-0.104,3.326
S2,-0.551,0.046,2.743
O3,-0.616,1.217,1.911
O4,-1.448,-0.112,3.845
C5,-0.755,-1.349,1.685
C6,-0.436,-1.274,0.395
C7,0.222,-0.087,-0.245
O8,1.421,0.060,-0.185
C9,-0.651,0.835,-1.065
S10,-0.715,0.254,-2.753
C11,0.891,0.616,-3.383
O12,-1.673,1.049,-3.456
O13,-0.864,-1.174,-2.690
H14,1.267,0.744,3.988
H15,1.206,-1.038,3.871
H16,1.774,-0.063,2.469
H17,-1.189,-2.224,2.146
H18,-0.623,-2.106,-0.275
H19,-0.253,1.846,-1.049
H20,-1.685,0.831,-0.728
H21,1.640,0.148,-2.749
H22,1.019,1.694,-3.420
H23,0.912,0.193,-4.385

# C/C=C/C(=O)CBr

Double bonds: C2=C3, C4=O5

atom,x (Å),y (Å),z (Å)
C1,2.165,0.327,1.291
C2,1.031,-0.421,0.679
C3,-0.004,0.148,0.054
C4,-1.090,-0.676,-0.519
O5,-1.129,-1.886,-0.438
C6,-2.215,0.063,-1.213
Br7,-1.514,1.023,-2.752
H8,2.256,0.084,2.350
H9,2.038,1.402,1.187
H10,3.106,0.039,0.819
H11,1.044,-1.503,0.738
H12,-0.073,1.224,-0.053
H13,-2.659,0.815,-0.566
H14,-2.955,-0.637,-1.576